Computed electron affinities of radicals (isolated molecules, 298.15 K, ±0.4 kcal/mol)

| radical | anion | electron affinity (kcal/mol) |
| --- | --- | --- |
| CC=C=C[O] | CC=C=C[O-] | 43.1 |